**Reaction enthalpies from bond strengths (computed, isolated molecules, 298.15 K, bond dissociation enthalpies in kJ/mol, machine-learned potential, ±2 kJ/mol)**

Nc1ccnc(Cl)c1 + ammonia (N) → Nc1ccnc(Cl)c1N + hydrogen ([H][H])
Broken: C-H in Nc1ccnc(Cl)c1 481.4, N-H in ammonia (N) 448.6
Formed: C-N in Nc1ccnc(Cl)c1N 449.5, H-H in hydrogen ([H][H]) 435.4
ΔH = 930.0 - 884.9 = 45.1 kJ/mol

COC1CCC(Cl)C1 + hydrogen sulfide (S) → COC1CCC(Cl)C1S + hydrogen ([H][H])
Broken: C-H in COC1CCC(Cl)C1 411.9, S-H in hydrogen sulfide (S) 380.5
Formed: C-S in COC1CCC(Cl)C1S 305.4, H-H in hydrogen ([H][H]) 435.4
ΔH = 792.4 - 740.8 = 51.6 kJ/mol

COc1c(F)ncc(C(C)C)c1F + chlorine (ClCl) → COc1c(F)ncc(C(C)CCl)c1F + hydrogen chloride (Cl)
Broken: C-H in COc1c(F)ncc(C(C)C)c1F 425.6, Cl-Cl in chlorine (ClCl) 242.0
Formed: C-Cl in COc1c(F)ncc(C(C)CCl)c1F 355.0, H-Cl in hydrogen chloride (Cl) 431.1
ΔH = 667.6 - 786.1 = -118.5 kJ/mol